Reaction enthalpies from bond strengths (calculated, isolated molecules, 298.15 K, bond dissociation enthalpies in kcal/mol, machine-learned potential, ±0.5 kcal/mol)

CN(C)c1cnc(C(N)=O)cn1 + O → NO + CN(C)c1cnc(C=O)cn1
Broken: N-C in CN(C)c1cnc(C(N)=O)cn1 103.1, O-H in O 118.6
Formed: N-O in NO 63.6, C-H in CN(C)c1cnc(C=O)cn1 92.5
ΔH = 221.7 - 156.1 = 65.6 kcal/mol

CN(C)CC(C)(C)CN + Cl → CC(C)(CN)CCl + CNC
Broken: C-N in CN(C)CC(C)(C)CN 78.5, Cl-H in Cl 103.0
Formed: C-Cl in CC(C)(CN)CCl 86.6, N-H in CNC 93.8
ΔH = 181.5 - 180.4 = 1.1 kcal/mol